**Isomers (computed, gas phase, 298.15 K)**

C11H10ClFO2 (±0.03 eV):

isomer,ΔH relative to the lowest isomer listed (eV)
C=C[C@H](F)OC(=O)Cc1ccc(Cl)cc1,0.564
O=C1OC[C@H](CCl)[C@H]1c1ccc(F)cc1,0.000
O=C1OC[C@H](CF)[C@H]1c1ccc(Cl)cc1,0.076
O=C(/C=C/[C@H](O)CCl)c1ccc(F)cc1,0.925

C12H9FN4O4 (±0.013 eV):

isomer,ΔH relative to the lowest isomer listed (eV)
C#C[C@]1(CF)[C@H]([N+](=O)[O-])[C@@]1(C#N)Oc1cncnc1OC,0.003
C#C[C@]1(CF)[C@H]([N+](=O)[O-])[C@]1(C#N)Oc1cncnc1OC,0.060
C#C[C@]1(CF)[C@@H]([N+](=O)[O-])[C@]1(C#N)Oc1cncnc1OC,0.000
C#C[C@]1(CF)[C@@H]([N+](=O)[O-])[C@@]1(C#N)Oc1cncnc1OC,0.032

C13H23FO5S (±0.013 eV):

isomer,ΔH relative to the lowest isomer listed (eV)
CO[C@]1(S(C)(=O)=O)CCC[C@]2(F)CCO[C@@H](CO)C[C@@H]21,0.114
CO[C@]1(S(C)(=O)=O)CCC[C@]2(F)CCO[C@@H](CO)C[C@H]21,0.169
CO[C@]1(S(C)(=O)=O)CCC[C@@]2(F)CCO[C@H](CO)C[C@H]21,0.000
CO[C@]1(S(C)(=O)=O)CCC[C@]2(F)CCO[C@H](CO)C[C@H]21,0.174

C15H25NO2S (±0.013 eV):

isomer,ΔH relative to the lowest isomer listed (eV)
C#C[C@H]1C[C@@H](OC)[C@H](OCN2CC2)[C@H]1SCC(C)C,0.135
C#C[C@H]1C[C@H](OC)[C@H](OCN2CC2)[C@H]1SCC(C)C,0.158
C#C[C@H]1C[C@H](OC)[C@@H](OCN2CC2)[C@H]1SCC(C)C,0.159
C#C[C@H]1C[C@H](OC)[C@@H](OCN2CC2)[C@@H]1SCC(C)C,0.000

C13H11FO (±0.03 eV):

isomer,ΔH relative to the lowest isomer listed (eV)
OCc1ccc(-c2ccccc2)cc1F,0.000
C#C[C@H]1CC[C@@H](c2ccc(F)cc2)C1=O,1.754

C12H16N6O2S (±0.04 eV):

isomer,ΔH relative to the lowest isomer listed (eV)
O=C(Nc1csc([C@H](O)c2nn[nH]n2)c1)NC1CCCC1,1.810
CSCc1nc(CNc2nccc([C@H](C)C(=O)O)n2)n[nH]1,0.000
NS(=O)(=O)c1n[nH]c(Cc2cc3c(cn2)CCNCC3)n1,1.286
C=C(c1ncc(CN(CO)c2nnns2)nc1O)C(C)C,2.741